Acidities (calculated, gas phase, 298.15 K, ±2 kJ/mol):

N#CCC(N)c1ccco1:

ion formed	atom	deprotonation enthalpy (kJ/mol)
N#C[CH-]C(N)c1ccco1	C	1535.5
N#CCC([NH-])c1ccco1	N	1575.5

C=C(C)c1ccc(Oc2ccccc2)[nH]1:

ion formed	atom	deprotonation enthalpy (kJ/mol)
C=C(C)c1ccc(Oc2ccccc2)[n-]1	N	1433.5

O=Cc1ccc2cc(O)oc2c1:

ion formed	atom	deprotonation enthalpy (kJ/mol)
O=Cc1ccc2cc([O-])oc2c1	O	1323.4

O=[N+]([O-])CC=CCl:

ion formed	atom	deprotonation enthalpy (kJ/mol)
O=[N+]([O-])[CH-]C=CCl	C	1405.3

O=C(O)CNC(=O)CC(F)(F)F:

ion formed	atom	deprotonation enthalpy (kJ/mol)
O=C([O-])CNC(=O)CC(F)(F)F	O	1371.7
O=C(O)C[N-]C(=O)CC(F)(F)F	N	1385.6
O=C(O)CNC(=O)[CH-]C(F)(F)F	C	1418.8
O=C(O)[CH-]NC(=O)CC(F)(F)F	C	1468.7

CCC(O)=CN(C)C:

ion formed	atom	deprotonation enthalpy (kJ/mol)
CCC([O-])=CN(C)C	O	1504.1

CC(=O)c1oc(C(C)C)cc1N(C)C:

ion formed	atom	deprotonation enthalpy (kJ/mol)
[CH2-]C(=O)c1oc(C(C)C)cc1N(C)C	C	1526.7